Vibrations, computed (isolated molecules, harmonic)

**CC(=O)[C@@H]1CCC[C@@]1(C)C=O, C9H14O2**

Vibrational wavenumbers, cm⁻¹: 36, 53, 77, 128, 161, 179, 236, 280, 292, 318, 350, 358, 399, 517, 550, 581, 602, 647, 721, 865, 877, 911, 928, 938, 952, 983, 987, 1009, 1036, 1050, 1079, 1138, 1177, 1188, 1197, 1226, 1254, 1268, 1324, 1337, 1341, 1356, 1389, 1405, 1413, 1420, 1472, 1482, 1494, 1500, 1502, 1509, 1517, 1769, 1776, 2907, 3032, 3040, 3042, 3042, 3055, 3061, 3086, 3105, 3107, 3113, 3117, 3126, 3162
Zero-point energy: 5.861 eV
Entropy at 298.15 K (vibrations below 60 cm^-1 counted as 60): 442.5 J/(mol K)
Rotational constants (GHz): 1.358, 1.065, 0.824

**CC(=O)[C@@H]1CCC[C@H]1B(O)OCSc1cnc2c(n1)CCCCC2, C17H25BN2O3S**

Vibrational wavenumbers, cm⁻¹: 10, 18, 28, 42, 47, 58, 63, 81, 87, 99, 107, 120, 144, 159, 199, 208, 218, 247, 266, 278, 306, 329, 340, 342, 364, 374, 411, 433, 458, 477, 493, 536, 543, 551, 610, 614, 627, 644, 656, 672, 708, 725, 760, 798, 803, 822, 844, 854, 864, 865, 897, 900, 922, 923, 947, 953, 968, 970, 975, 993, 999, 1011, 1048, 1050, 1066, 1091, 1097, 1116, 1124, 1131, 1153, 1166, 1174, 1184, 1193, 1204, 1226, 1249, 1251, 1255, 1270, 1276, 1284, 1295, 1296, 1305, 1309, 1312, 1320, 1335, 1344, 1357, 1374, 1375, 1381, 1390, 1395, 1402, 1402, 1421, 1446, 1468, 1473, 1485, 1486, 1487, 1490, 1493, 1497, 1501, 1502, 1502, 1520, 1574, 1600, 1758, 3004, 3016, 3023, 3026, 3026, 3031, 3033, 3038, 3040, 3042, 3061, 3064, 3070, 3078, 3082, 3087, 3100, 3107, 3112, 3112, 3114, 3136, 3160, 3184, 3473
Zero-point energy: 11.213 eV
Entropy at 298.15 K (vibrations below 60 cm^-1 counted as 60): 687.6 J/(mol K)
Rotational constants (GHz): 0.434, 0.098, 0.091

**CC(=O)[C@@H]1CCC[C@H]1C(=O)N[C@@]1(C(N)=O)CCO[C@@H]2CNC[C@H]21, C16H25N3O4**

Vibrational wavenumbers, cm⁻¹: 14, 32, 48, 51, 56, 74, 83, 91, 100, 122, 137, 140, 178, 194, 216, 220, 244, 274, 289, 297, 328, 355, 376, 391, 400, 422, 425, 455, 495, 515, 560, 591, 594, 611, 621, 628, 631, 648, 690, 722, 749, 771, 791, 798, 822, 860, 868, 908, 915, 930, 932, 941, 948, 973, 982, 993, 1003, 1020, 1031, 1041, 1058, 1062, 1090, 1106, 1112, 1131, 1132, 1143, 1153, 1162, 1169, 1180, 1201, 1205, 1215, 1218, 1238, 1248, 1266, 1285, 1286, 1290, 1300, 1316, 1324, 1333, 1339, 1350, 1352, 1371, 1373, 1377, 1388, 1397, 1400, 1413, 1422, 1439, 1453, 1472, 1477, 1486, 1498, 1501, 1503, 1520, 1523, 1532, 1572, 1634, 1715, 1750, 1753, 2971, 2987, 3012, 3023, 3032, 3040, 3050, 3054, 3057, 3060, 3064, 3068, 3093, 3100, 3112, 3114, 3116, 3122, 3129, 3130, 3164, 3486, 3564, 3577, 3694
Zero-point energy: 11.260 eV
Entropy at 298.15 K (vibrations below 60 cm^-1 counted as 60): 652.8 J/(mol K)
Rotational constants (GHz): 0.373, 0.219, 0.171

**CC(=O)[C@@H]1CCC[C@@H]1C(=O)N[C@@H]1CCCC[C@H]2CCOC[C@H]21, C18H29NO3**

Vibrational wavenumbers, cm⁻¹: 16, 35, 46, 57, 65, 72, 82, 121, 134, 137, 147, 166, 179, 208, 230, 266, 275, 286, 307, 326, 338, 345, 366, 398, 413, 426, 461, 484, 514, 519, 543, 569, 597, 603, 640, 656, 754, 763, 783, 806, 817, 837, 846, 869, 883, 905, 909, 912, 940, 944, 947, 964, 988, 990, 998, 1005, 1010, 1035, 1052, 1057, 1073, 1081, 1091, 1103, 1116, 1127, 1133, 1142, 1163, 1172, 1191, 1192, 1201, 1216, 1224, 1226, 1245, 1250, 1258, 1268, 1282, 1288, 1299, 1303, 1313, 1321, 1339, 1342, 1345, 1350, 1357, 1369, 1379, 1383, 1387, 1392, 1396, 1401, 1404, 1408, 1417, 1422, 1429, 1476, 1480, 1483, 1484, 1486, 1492, 1496, 1497, 1502, 1506, 1513, 1515, 1536, 1732, 1771, 2975, 2983, 2988, 3014, 3017, 3020, 3021, 3026, 3029, 3036, 3037, 3041, 3050, 3061, 3062, 3066, 3069, 3076, 3078, 3080, 3100, 3102, 3105, 3108, 3113, 3124, 3137, 3155, 3631
Zero-point energy: 12.405 eV
Entropy at 298.15 K (vibrations below 60 cm^-1 counted as 60): 635.7 J/(mol K)
Rotational constants (GHz): 0.504, 0.159, 0.150